## Enthalpies of homolysis, computed (isolated molecules, 298.15 K, some bonds left out, ±0.5 kcal/mol)

### O=C(CC(O)CO)C[N+](=O)[O-]

{"bond": "O-H", "radicals_formed": "[O]C(CO)CC(=O)C[N+](=O)[O-] + [H]", "enthalpy_of_homolysis_kcal_per_mol": 108.8}
{"bond": "O-H", "radicals_formed": "[O]CC(O)CC(=O)C[N+](=O)[O-] + [H]", "enthalpy_of_homolysis_kcal_per_mol": 107.7}
{"bond": "C-O", "radicals_formed": "O=C(C[CH]CO)C[N+](=O)[O-] + [OH]", "enthalpy_of_homolysis_kcal_per_mol": 97.8}
{"bond": "C-O", "radicals_formed": "[CH2]C(O)CC(=O)C[N+](=O)[O-] + [OH]", "enthalpy_of_homolysis_kcal_per_mol": 96.5}
{"bond": "C-H", "radicals_formed": "O=C([CH][N+](=O)[O-])CC(O)CO + [H]", "enthalpy_of_homolysis_kcal_per_mol": 96.3}
{"bond": "C-H", "radicals_formed": "O=C(CC(O)[CH]O)C[N+](=O)[O-] + [H]", "enthalpy_of_homolysis_kcal_per_mol": 95.2}
{"bond": "C-H", "radicals_formed": "O=C(C[C](O)CO)C[N+](=O)[O-] + [H]", "enthalpy_of_homolysis_kcal_per_mol": 94.4}
{"bond": "C-H", "radicals_formed": "O=C([CH]C(O)CO)C[N+](=O)[O-] + [H]", "enthalpy_of_homolysis_kcal_per_mol": 93.6}
{"bond": "C-C", "radicals_formed": "O=[C]C[N+](=O)[O-] + [CH2]C(O)CO", "enthalpy_of_homolysis_kcal_per_mol": 87.7}
{"bond": "C-C", "radicals_formed": "O=C(C[CH]O)C[N+](=O)[O-] + [CH2]O", "enthalpy_of_homolysis_kcal_per_mol": 86.0}
{"bond": "C-C", "radicals_formed": "[CH2]C(=O)C[N+](=O)[O-] + O[CH]CO", "enthalpy_of_homolysis_kcal_per_mol": 81.6}
{"bond": "C-C", "radicals_formed": "O=[C]CC(O)CO + [CH2][N+](=O)[O-]", "enthalpy_of_homolysis_kcal_per_mol": 80.6}
{"bond": "C-N", "radicals_formed": "[CH2]C(=O)CC(O)CO + O=[N+][O-]", "enthalpy_of_homolysis_kcal_per_mol": 50.3}

### C#CCC=COC(C=C)S(C)(=O)=O

{"bond": "C-H", "radicals_formed": "[C]#CCC=COC(C=C)S(C)(=O)=O + [H]", "enthalpy_of_homolysis_kcal_per_mol": 133.1}
{"bond": "C-H", "radicals_formed": "[CH]=CC(OC=CCC#C)S(C)(=O)=O + [H]", "enthalpy_of_homolysis_kcal_per_mol": 112.4}
{"bond": "C-H", "radicals_formed": "C#CCC=COC([C]=C)S(C)(=O)=O + [H]", "enthalpy_of_homolysis_kcal_per_mol": 111.9}
{"bond": "C-H", "radicals_formed": "C#CC[C]=COC(C=C)S(C)(=O)=O + [H]", "enthalpy_of_homolysis_kcal_per_mol": 111.9}
{"bond": "C-H", "radicals_formed": "C#CCC=[C]OC(C=C)S(C)(=O)=O + [H]", "enthalpy_of_homolysis_kcal_per_mol": 111.1}
{"bond": "C-C", "radicals_formed": "[C]#C + [CH2]C=COC(C=C)S(C)(=O)=O", "enthalpy_of_homolysis_kcal_per_mol": 108.5}
{"bond": "C-H", "radicals_formed": "C#CCC=COC(C=C)S([CH2])(=O)=O + [H]", "enthalpy_of_homolysis_kcal_per_mol": 105.4}
{"bond": "C-C", "radicals_formed": "C#CCC=CO[CH]S(C)(=O)=O + [CH]=C", "enthalpy_of_homolysis_kcal_per_mol": 99.6}
{"bond": "C-C", "radicals_formed": "C#C[CH2] + [CH]=COC(C=C)S(C)(=O)=O", "enthalpy_of_homolysis_kcal_per_mol": 92.2}
{"bond": "C-H", "radicals_formed": "C#CCC=CO[C](C=C)S(C)(=O)=O + [H]", "enthalpy_of_homolysis_kcal_per_mol": 85.0}
{"bond": "C-H", "radicals_formed": "C#C[CH]C=COC(C=C)S(C)(=O)=O + [H]", "enthalpy_of_homolysis_kcal_per_mol": 78.3}
{"bond": "C-S", "radicals_formed": "C#CCC=COC(C=C)[S](=O)=O + [CH3]", "enthalpy_of_homolysis_kcal_per_mol": 71.1}
{"bond": "C-S", "radicals_formed": "C#CCC=CO[CH]C=C + C[S](=O)=O", "enthalpy_of_homolysis_kcal_per_mol": 53.1}
{"bond": "C-O", "radicals_formed": "C#CCC=C[O] + C=C[CH]S(C)(=O)=O", "enthalpy_of_homolysis_kcal_per_mol": 48.5}

### C[Si](C)(C)CC(N=O)C1CC1

{"bond": "C-H", "radicals_formed": "C[Si](C)(C)CC(N=O)C1[CH]C1 + [H]", "enthalpy_of_homolysis_kcal_per_mol": 108.5}
{"bond": "C-H", "radicals_formed": "C[Si](C)(C)CC(N=O)[C]1CC1 + [H]", "enthalpy_of_homolysis_kcal_per_mol": 103.9}
{"bond": "C-H", "radicals_formed": "[CH2][Si](C)(C)CC(N=O)C1CC1 + [H]", "enthalpy_of_homolysis_kcal_per_mol": 101.3}
{"bond": "C-H", "radicals_formed": "C[Si](C)(C)[CH]C(N=O)C1CC1 + [H]", "enthalpy_of_homolysis_kcal_per_mol": 97.1}
{"bond": "C-Si", "radicals_formed": "[CH3] + C[Si](C)CC(N=O)C1CC1", "enthalpy_of_homolysis_kcal_per_mol": 92.7}
{"bond": "C-C", "radicals_formed": "C[Si](C)(C)C[CH]N=O + [CH]1CC1", "enthalpy_of_homolysis_kcal_per_mol": 66.6}
{"bond": "C-H", "radicals_formed": "C[Si](C)(C)C[C](N=O)C1CC1 + [H]", "enthalpy_of_homolysis_kcal_per_mol": 65.5}
{"bond": "C-C", "radicals_formed": "[CH2][Si](C)(C)C + O=N[CH]C1CC1", "enthalpy_of_homolysis_kcal_per_mol": 57.1}
{"bond": "C-N", "radicals_formed": "C[Si](C)(C)C[CH]C1CC1 + [N]=O", "enthalpy_of_homolysis_kcal_per_mol": 36.7}

### CS(=O)C1CCC1c1cccs1

{"bond": "C-H", "radicals_formed": "CS(=O)C1CCC1c1cc[c]s1 + [H]", "enthalpy_of_homolysis_kcal_per_mol": 117.6}
{"bond": "C-H", "radicals_formed": "CS(=O)C1CCC1c1[c]ccs1 + [H]", "enthalpy_of_homolysis_kcal_per_mol": 115.6}
{"bond": "C-H", "radicals_formed": "CS(=O)C1CCC1c1c[c]cs1 + [H]", "enthalpy_of_homolysis_kcal_per_mol": 115.4}
{"bond": "C-C", "radicals_formed": "CS(=O)C1[CH]CC1 + [c]1cccs1", "enthalpy_of_homolysis_kcal_per_mol": 110.7}
{"bond": "C-H", "radicals_formed": "CS(=O)C1C[CH]C1c1cccs1 + [H]", "enthalpy_of_homolysis_kcal_per_mol": 101.7}
{"bond": "C-H", "radicals_formed": "CS(=O)C1[CH]CC1c1cccs1 + [H]", "enthalpy_of_homolysis_kcal_per_mol": 101.6}
{"bond": "C-H", "radicals_formed": "[CH2]S(=O)C1CCC1c1cccs1 + [H]", "enthalpy_of_homolysis_kcal_per_mol": 101.2}
{"bond": "C-H", "radicals_formed": "CS(=O)[C]1CCC1c1cccs1 + [H]", "enthalpy_of_homolysis_kcal_per_mol": 100.9}
{"bond": "C-H", "radicals_formed": "CS(=O)C1CC[C]1c1cccs1 + [H]", "enthalpy_of_homolysis_kcal_per_mol": 85.1}
{"bond": "C-S", "radicals_formed": "C[S]=O + [CH]1CCC1c1cccs1", "enthalpy_of_homolysis_kcal_per_mol": 58.5}
{"bond": "C-S", "radicals_formed": "[CH3] + O=[S]C1CCC1c1cccs1", "enthalpy_of_homolysis_kcal_per_mol": 55.3}

### NCc1cc2ccc(C3CC3)cc2o1

{"bond": "C-H", "radicals_formed": "NCc1[c]c2ccc(C3CC3)cc2o1 + [H]", "enthalpy_of_homolysis_kcal_per_mol": 119.9}
{"bond": "C-H", "radicals_formed": "NCc1cc2ccc(C3CC3)[c]c2o1 + [H]", "enthalpy_of_homolysis_kcal_per_mol": 115.1}
{"bond": "C-H", "radicals_formed": "NCc1cc2[c]cc(C3CC3)cc2o1 + [H]", "enthalpy_of_homolysis_kcal_per_mol": 113.2}
{"bond": "C-C", "radicals_formed": "NCc1cc2cc[c]cc2o1 + [CH]1CC1", "enthalpy_of_homolysis_kcal_per_mol": 112.6}
{"bond": "C-H", "radicals_formed": "NCc1cc2c[c]c(C3CC3)cc2o1 + [H]", "enthalpy_of_homolysis_kcal_per_mol": 112.5}
{"bond": "C-H", "radicals_formed": "NCc1cc2ccc(C3[CH]C3)cc2o1 + [H]", "enthalpy_of_homolysis_kcal_per_mol": 108.9}
{"bond": "C-C", "radicals_formed": "[CH2]N + [c]1cc2ccc(C3CC3)cc2o1", "enthalpy_of_homolysis_kcal_per_mol": 105.0}
{"bond": "N-H", "radicals_formed": "[NH]Cc1cc2ccc(C3CC3)cc2o1 + [H]", "enthalpy_of_homolysis_kcal_per_mol": 101.2}
{"bond": "C-H", "radicals_formed": "NCc1cc2ccc([C]3CC3)cc2o1 + [H]", "enthalpy_of_homolysis_kcal_per_mol": 96.7}
{"bond": "C-H", "radicals_formed": "N[CH]c1cc2ccc(C3CC3)cc2o1 + [H]", "enthalpy_of_homolysis_kcal_per_mol": 80.5}
{"bond": "C-N", "radicals_formed": "[NH2] + [CH2]c1cc2ccc(C3CC3)cc2o1", "enthalpy_of_homolysis_kcal_per_mol": 69.4}

### CC#CCC(=NCCC#N)OC

{"bond": "C-C", "radicals_formed": "[CH3] + [C]#CCC(=NCCC#N)OC", "enthalpy_of_homolysis_kcal_per_mol": 127.3}
{"bond": "C-C", "radicals_formed": "[CH2]CN=C(CC#CC)OC + [C]#N", "enthalpy_of_homolysis_kcal_per_mol": 123.4}
{"bond": "C-C", "radicals_formed": "[C]#CC + [CH2]C(=NCCC#N)OC", "enthalpy_of_homolysis_kcal_per_mol": 117.5}
{"bond": "C-H", "radicals_formed": "[CH2]OC(CC#CC)=NCCC#N + [H]", "enthalpy_of_homolysis_kcal_per_mol": 100.6}
{"bond": "C-O", "radicals_formed": "CC#CC[C]=NCCC#N + C[O]", "enthalpy_of_homolysis_kcal_per_mol": 99.0}
{"bond": "C-H", "radicals_formed": "CC#CCC(=NC[CH]C#N)OC + [H]", "enthalpy_of_homolysis_kcal_per_mol": 93.7}
{"bond": "C-H", "radicals_formed": "[CH2]C#CCC(=NCCC#N)OC + [H]", "enthalpy_of_homolysis_kcal_per_mol": 91.5}
{"bond": "C-H", "radicals_formed": "CC#CCC(=N[CH]CC#N)OC + [H]", "enthalpy_of_homolysis_kcal_per_mol": 90.1}
{"bond": "C-H", "radicals_formed": "CC#C[CH]C(=NCCC#N)OC + [H]", "enthalpy_of_homolysis_kcal_per_mol": 84.3}
{"bond": "C-N", "radicals_formed": "CC#CCC(=[N])OC + [CH2]CC#N", "enthalpy_of_homolysis_kcal_per_mol": 84.0}
{"bond": "C-C", "radicals_formed": "[CH2]C#CC + CO[C]=NCCC#N", "enthalpy_of_homolysis_kcal_per_mol": 83.2}
{"bond": "C-C", "radicals_formed": "[CH2]N=C(CC#CC)OC + [CH2]C#N", "enthalpy_of_homolysis_kcal_per_mol": 74.7}
{"bond": "C-O", "radicals_formed": "CC#CCC([O])=NCCC#N + [CH3]", "enthalpy_of_homolysis_kcal_per_mol": 74.1}